Geometry of O=C(Oc1ncc2nnncc2n1)c1ccccc1Cl, C12H6ClN5O2, calculated (isolated molecules, Å, at the energy minimum)

Rotational constants (GHz): 0.938, 0.136, 0.129

26
O=C(Oc1ncc2nnncc2n1)c1ccccc1Cl C12H6ClN5O2
N 1.9041 5.0886 2.6085
C -2.0898 -4.0172 -1.2802
H 3.2701 1.4197 2.0714
C -0.1650 -2.1216 -1.9060
C -0.5241 -0.9132 0.2323
H 0.5798 -1.3766 -2.1402
C 0.5434 1.1342 0.3185
H -2.8521 -4.7390 -1.0286
H 0.1532 -3.2437 -3.7002
C -1.3712 -4.1188 -2.4631
C -0.8665 -2.0116 -0.7014
H -0.8534 4.8360 0.8256
C 0.5773 3.2204 1.1053
N 0.7164 5.4164 2.0028
H -1.5719 -4.9386 -3.1378
C -0.4060 -3.1697 -2.7795
O -0.6285 -0.9072 1.4220
C 1.7777 2.9677 1.7516
N -0.0685 2.2821 0.3682
O -0.0354 0.1754 -0.4620
Cl -2.7974 -2.8920 1.0306
C -1.8382 -2.9721 -0.3983
N 2.4196 3.9161 2.4927
N 1.7194 0.7630 0.8845
C 0.0785 4.5292 1.2824
C 2.3285 1.6725 1.6008